Computed positions (Å), molecules relaxed and distorted. Atoms in the order of the SMILES, hydrogens last

**C/C=C/C(=O)CCC#N**

Relaxed:
Positions:
C1 1.434 -2.885 -0.769
C2 0.811 -1.583 -0.396
C3 -0.181 -1.001 -1.081
C4 -0.804 0.285 -0.717
O5 -1.705 0.744 -1.393
C6 -0.308 1.025 0.511
C7 -1.080 2.323 0.711
C8 -0.605 3.039 1.894
N9 -0.211 3.584 2.834
H10 0.981 -3.300 -1.667
H11 2.504 -2.762 -0.941
H12 1.325 -3.606 0.042
H13 1.203 -1.097 0.490
H14 -0.592 -1.464 -1.969
H15 -0.412 0.380 1.385
H16 0.759 1.228 0.401
H17 -2.143 2.120 0.822
H18 -0.975 2.967 -0.160

8.859 eV higher:
Positions:
C1 1.543 -2.746 -0.902
C2 0.726 -1.434 -0.347
C3 -0.140 -0.947 -1.067
C4 -0.727 0.211 -0.757
O5 -1.656 0.671 -1.386
C6 -0.310 0.841 0.537
C7 -1.172 2.346 0.821
C8 -0.517 3.111 1.870
N9 -0.261 3.687 2.640
H10 0.902 -3.322 -1.611
H11 2.401 -2.728 -0.934
H12 1.431 -3.584 0.143
H13 1.222 -1.015 0.556
H14 -0.661 -1.461 -1.990
H15 -0.453 0.358 1.221
H16 0.661 1.284 0.369
H17 -2.136 2.145 0.822
H18 -0.842 3.062 -0.099

**C=C(C)[C@@H]1N[C@@H]1OC(F)(F)F**

4.099 eV higher:
Positions:
C1 -0.614 2.141 -1.019
C2 -0.565 1.193 -0.188
C3 -0.179 1.342 1.267
C4 -1.161 -0.282 -0.303
N5 -1.459 -1.067 0.794
C6 -0.249 -1.530 -0.080
O7 0.891 -1.257 0.705
C8 1.960 -1.519 -0.087
F9 2.015 -0.342 -0.931
F10 1.980 -2.568 -0.988
F11 2.935 -1.542 0.540
H12 -0.388 3.105 -0.838
H13 -0.946 2.036 -2.093
H14 -1.024 1.461 1.988
H15 0.680 0.935 1.492
H16 0.149 2.377 1.350
H17 -1.665 -0.148 -1.383
H18 -2.274 -1.795 0.540
H19 -0.330 -2.342 -0.607

Relaxed:
Positions:
C1 -0.660 2.089 -1.044
C2 -0.609 1.165 -0.081
C3 -0.122 1.464 1.303
C4 -1.084 -0.209 -0.392
N5 -1.433 -1.087 0.749
C6 -0.336 -1.452 -0.084
O7 0.902 -1.424 0.595
C8 1.977 -1.454 -0.209
F9 2.013 -0.428 -1.061
F10 2.028 -2.570 -0.948
F11 3.057 -1.410 0.549
H12 -0.320 3.098 -0.865
H13 -1.034 1.856 -2.032
H14 -0.896 1.233 2.034
H15 0.743 0.856 1.561
H16 0.147 2.515 1.385
H17 -1.704 -0.277 -1.279
H18 -2.244 -1.663 0.565
H19 -0.421 -2.301 -0.749

**C=CCNC(=O)NC(N)=O**

2.497 eV higher:
Positions:
C1 0.069 -3.606 -0.429
C2 0.489 -2.364 -0.315
C3 0.161 -1.338 -1.270
N4 -0.490 -0.216 -0.777
C5 -0.003 0.805 -0.145
O6 1.325 0.952 -0.052
N7 -0.858 1.758 0.423
C8 -0.613 2.864 1.168
N9 0.630 3.202 1.465
O10 -1.480 3.581 1.488
H11 0.228 -4.450 0.374
H12 -0.421 -4.026 -1.326
H13 0.811 -2.139 0.651
H14 1.262 -0.917 -1.655
H15 -0.213 -1.696 -2.207
H16 -1.461 -0.336 -0.615
H17 -1.801 1.686 0.280
H18 1.502 2.507 1.031
H19 0.953 3.981 1.897

Relaxed:
Positions:
C1 0.043 -3.655 -0.426
C2 0.431 -2.392 -0.254
C3 0.252 -1.325 -1.289
N4 -0.552 -0.211 -0.807
C5 0.048 0.806 -0.122
O6 1.261 0.915 -0.033
N7 -0.844 1.706 0.428
C8 -0.568 2.879 1.154
N9 0.730 3.115 1.408
O10 -1.496 3.578 1.506
H11 0.194 -4.401 0.339
H12 -0.427 -3.974 -1.347
H13 0.903 -2.083 0.672
H14 1.215 -0.907 -1.574
H15 -0.224 -1.734 -2.178
H16 -1.519 -0.400 -0.611
H17 -1.827 1.608 0.241
H18 1.432 2.510 1.013
H19 0.950 3.969 1.883

**C=C([SiH3])CO/C=C/CN**

Relaxed:
Positions:
C1 -2.449 -2.336 1.070
C2 -1.561 -1.911 0.164
Si3 -1.212 -2.893 -1.386
C4 -0.843 -0.610 0.363
O5 0.505 -0.796 -0.049
C6 1.303 0.297 0.025
C7 0.983 1.516 0.464
C8 1.990 2.621 0.483
N9 1.523 3.736 -0.344
H10 -3.015 -3.246 0.927
H11 -2.639 -1.781 1.983
H12 -2.248 -3.940 -1.491
H13 -1.280 -2.010 -2.568
H14 0.114 -3.529 -1.344
H15 -0.875 -0.291 1.409
H16 -1.296 0.175 -0.252
H17 2.300 0.061 -0.322
H18 -0.014 1.761 0.800
H19 2.103 3.001 1.500
H20 2.966 2.222 0.180
H21 1.469 3.443 -1.311
H22 2.178 4.506 -0.302

2.091 eV higher:
Positions:
C1 -2.452 -2.315 1.007
C2 -1.540 -1.924 0.250
Si3 -1.201 -2.859 -1.359
C4 -0.927 -0.542 0.369
O5 0.415 -0.816 -0.017
C6 1.300 0.317 -0.017
C7 0.961 1.547 0.494
C8 1.977 2.617 0.504
N9 1.578 3.726 -0.273
H10 -3.022 -3.286 0.935
H11 -2.676 -1.846 1.981
H12 -2.261 -3.920 -1.454
H13 -1.286 -2.002 -2.606
H14 0.138 -3.515 -1.295
H15 -0.853 -0.279 1.361
H16 -1.255 0.078 -0.238
H17 2.334 0.033 -0.308
H18 0.027 1.733 0.826
H19 2.051 2.952 1.460
H20 2.929 2.249 0.244
H21 1.449 3.479 -1.367
H22 2.232 4.470 -0.330

**C=C[C@@H](CCl)O/C=C\CCl**

4.769 eV higher:
Positions:
C1 -0.059 0.337 -2.882
C2 0.543 0.227 -1.876
C3 0.252 -0.795 -0.747
C4 1.427 -1.910 -0.734
Cl5 1.063 -3.241 0.357
O6 0.112 -0.384 0.529
C7 -1.090 0.475 0.696
C8 -1.365 1.073 1.620
C9 -0.353 1.163 2.979
Cl10 0.254 2.773 3.217
H11 -0.864 -0.184 -3.074
H12 0.255 1.252 -3.632
H13 1.481 0.911 -1.581
H14 -0.664 -1.323 -1.129
H15 1.711 -2.171 -1.710
H16 2.273 -1.315 -0.231
H17 -1.807 0.415 -0.304
H18 -2.262 1.696 1.829
H19 -0.885 0.881 3.855
H20 0.511 0.446 2.778

Relaxed:
Positions:
C1 -0.093 0.400 -2.929
C2 0.587 0.217 -1.799
C3 0.256 -0.857 -0.809
C4 1.395 -1.844 -0.689
Cl5 0.957 -3.220 0.351
O6 0.067 -0.303 0.491
C7 -1.077 0.413 0.646
C8 -1.340 1.084 1.768
C9 -0.414 1.127 2.925
Cl10 0.264 2.785 3.146
H11 -0.935 -0.230 -3.184
H12 0.173 1.180 -3.626
H13 1.422 0.859 -1.542
H14 -0.651 -1.387 -1.116
H15 1.646 -2.242 -1.667
H16 2.265 -1.364 -0.250
H17 -1.766 0.398 -0.189
H18 -2.271 1.627 1.828
H19 -0.917 0.896 3.858
H20 0.432 0.464 2.788

**C=CCC[SiH2]c1ccc(C(F)(F)F)cc1**

0.660 eV higher:
Positions:
C1 1.572 -1.789 -2.225
C2 0.708 -2.693 -1.659
C3 0.459 -2.678 -0.228
C4 -1.122 -2.685 0.032
Si5 -1.962 -1.113 -0.547
C6 -1.029 0.378 0.043
C7 -0.199 1.135 -0.752
C8 0.559 2.210 -0.306
C9 0.426 2.562 1.052
C10 1.200 3.767 1.603
F11 1.531 3.612 2.853
F12 0.432 4.916 1.478
F13 2.277 4.016 0.839
C14 -0.436 1.897 1.908
C15 -1.123 0.815 1.388
H16 2.035 -0.999 -1.672
H17 1.784 -1.807 -3.291
H18 0.301 -3.429 -2.263
H19 0.922 -1.870 0.283
H20 0.845 -3.623 0.258
H21 -1.304 -2.774 1.146
H22 -1.614 -3.582 -0.360
H23 -2.006 -1.101 -1.985
H24 -3.342 -1.114 0.038
H25 -0.103 0.823 -1.837
H26 1.183 2.730 -0.929
H27 -0.507 2.182 2.927
H28 -1.798 0.235 2.096

Relaxed:
Positions:
C1 1.571 -1.783 -2.223
C2 0.768 -2.677 -1.647
C3 0.440 -2.712 -0.187
C4 -1.073 -2.682 0.075
Si5 -1.936 -1.132 -0.531
C6 -1.027 0.385 0.080
C7 -0.183 1.114 -0.764
C8 0.540 2.204 -0.292
C9 0.424 2.577 1.041
C10 1.171 3.773 1.553
F11 1.527 3.626 2.834
F12 0.428 4.888 1.483
F13 2.287 4.005 0.853
C14 -0.417 1.876 1.899
C15 -1.133 0.789 1.416
H16 2.052 -1.007 -1.640
H17 1.774 -1.809 -3.284
H18 0.301 -3.440 -2.264
H19 0.924 -1.869 0.310
H20 0.858 -3.622 0.252
H21 -1.262 -2.769 1.149
H22 -1.551 -3.550 -0.388
H23 -1.992 -1.076 -2.006
H24 -3.315 -1.113 0.007
H25 -0.082 0.824 -1.801
H26 1.194 2.754 -0.952
H27 -0.503 2.176 2.934
H28 -1.785 0.251 2.094

**CC1([C@@H]2CO2)OCCO1**

1.030 eV higher:
Positions:
C1 1.395 -1.019 -0.895
C2 0.361 -0.119 -0.346
C3 0.893 1.210 0.046
C4 1.286 1.364 1.386
O5 0.119 1.962 0.987
O6 -0.334 -0.868 0.706
C7 -1.703 -0.554 0.583
C8 -1.957 -0.549 -0.908
O9 -0.651 0.149 -1.320
H10 2.136 -1.265 -0.081
H11 0.969 -2.017 -1.272
H12 1.890 -0.476 -1.645
H13 1.274 1.775 -0.772
H14 1.234 0.711 2.153
H15 2.062 2.221 1.516
H16 -1.951 0.423 1.032
H17 -2.253 -1.298 1.101
H18 -2.004 -1.531 -1.264
H19 -2.711 0.128 -1.244

Relaxed:
Positions:
C1 1.402 -1.044 -0.904
C2 0.311 -0.156 -0.351
C3 0.860 1.192 0.061
C4 1.313 1.433 1.426
O5 0.060 1.951 0.957
O6 -0.309 -0.809 0.735
C7 -1.706 -0.542 0.631
C8 -1.900 -0.525 -0.868
O9 -0.697 0.078 -1.329
H10 2.123 -1.277 -0.123
H11 0.958 -1.966 -1.272
H12 1.911 -0.542 -1.724
H13 1.293 1.766 -0.752
H14 1.220 0.634 2.149
H15 2.072 2.182 1.613
H16 -1.941 0.424 1.079
H17 -2.237 -1.343 1.139
H18 -1.995 -1.537 -1.267
H19 -2.739 0.083 -1.199